Calculated tautomeric equilibria (isolated molecules, 298.15 K, ±1.6 kJ/mol)

{"tautomer_a": "C=NOC(O)=CC1CO1", "tautomer_b": "C=NOC(=O)CC1CO1", "delta_h_a_to_b_kj_per_mol": -72, "delta_g_a_to_b_kj_per_mol": -74}
{"tautomer_a": "C=NOC(O)=CCC", "tautomer_b": "C=NOC(=O)CCC", "delta_h_a_to_b_kj_per_mol": -90, "delta_g_a_to_b_kj_per_mol": -90}
{"tautomer_a": "C=NOC(O)=CCC#N", "tautomer_b": "C=NOC(=O)CCC#N", "delta_h_a_to_b_kj_per_mol": -88, "delta_g_a_to_b_kj_per_mol": -88}
{"tautomer_a": "C=NOC(O)=CCCO", "tautomer_b": "C=NOC(=O)CCCO", "delta_h_a_to_b_kj_per_mol": -89, "delta_g_a_to_b_kj_per_mol": -87}
{"tautomer_a": "C=NOC(O)=CCN", "tautomer_b": "C=NOC(=O)CCN", "delta_h_a_to_b_kj_per_mol": -78, "delta_g_a_to_b_kj_per_mol": -79}
{"tautomer_a": "C=NOC(O)=CCO", "tautomer_b": "C=NOC(=O)CCO", "delta_h_a_to_b_kj_per_mol": -95, "delta_g_a_to_b_kj_per_mol": -94}